# Geometry of N[C@H]1CCC[C@]23OCCC[C@@H]2C[C@@H](O)[C@H]13, C12H21NO2, computed (isolated molecules, Å, at the energy minimum)

36
N[C@H]1CCC[C@]23OCCC[C@@H]2C[C@@H](O)[C@H]13 C12H21NO2
N 3.059 0.217 -0.397
H -0.262 -1.793 2.350
H 2.742 -0.144 0.496
O 0.668 -0.125 1.541
C -2.254 0.140 1.546
H -0.990 -1.286 -1.145
H 0.803 -3.010 -1.174
C 1.919 0.269 -1.319
H -2.322 2.119 -0.904
H 3.374 1.160 -0.204
O -0.324 2.658 -2.084
H -0.978 1.741 1.026
C -0.311 -1.388 -0.295
C 0.671 0.887 -0.682
H 1.676 -2.137 0.069
H 0.490 2.733 -2.586
H -0.471 0.655 -2.529
C -1.779 1.177 -0.860
C -1.333 0.818 0.553
H -1.991 -0.631 3.570
C -1.439 -0.047 2.831
C 0.994 -2.013 -0.775
H -2.600 -0.822 1.160
H -2.417 0.404 -1.290
H 0.965 -1.081 -2.704
C -0.101 -0.735 2.578
H -3.141 0.743 1.745
H -0.814 -2.042 0.415
C 1.637 -1.138 -1.843
H 2.577 -1.568 -2.188
C -0.457 1.308 -1.652
H -1.250 0.936 3.267
H 0.526 -0.683 3.466
C -0.065 -0.004 0.322
H 0.968 1.792 -0.143
H 2.230 0.893 -2.163

Rotational constants (GHz): 0.819, 0.609, 0.453